Heats of reaction (computed, isolated molecules, 298.15 K, ±2 kJ/mol):

{"reaction": "CC(C)(C)CF + C -> CC(C)C + CCF", "type": "exchange of groups with methane", "delta_h_kj_per_mol": 21, "gibbs_energy_of_reaction_kj_per_mol": 14}
{"reaction": "CC(C)(C)CF + ClCl -> CC(C)(CF)CCl + Cl", "type": "chlorination of a saturated carbon", "delta_h_kj_per_mol": -117, "gibbs_energy_of_reaction_kj_per_mol": -115}
{"reaction": "CF + ClCl -> FCCl + Cl", "type": "chlorination of a saturated carbon", "delta_h_kj_per_mol": -122, "gibbs_energy_of_reaction_kj_per_mol": -123}
{"reaction": "CP(C)CF + ClCl -> CP(C)C(F)Cl + Cl", "type": "chlorination of a saturated carbon", "delta_h_kj_per_mol": -123, "gibbs_energy_of_reaction_kj_per_mol": -121}
{"reaction": "CP(C)CF + ClCl -> CP(CF)CCl + Cl", "type": "chlorination of a saturated carbon", "delta_h_kj_per_mol": -105, "gibbs_energy_of_reaction_kj_per_mol": -104}
{"reaction": "C[Si](C)(C)CF + ClCl -> C[Si](C)(CF)CCl + Cl", "type": "chlorination of a saturated carbon", "delta_h_kj_per_mol": -105, "gibbs_energy_of_reaction_kj_per_mol": -104}
{"reaction": "C[Si](C)(C)CF + ClCl -> C[Si](C)(C)C(F)Cl + Cl", "type": "chlorination of a saturated carbon", "delta_h_kj_per_mol": -132, "gibbs_energy_of_reaction_kj_per_mol": -129}
{"reaction": "FCC(F)(F)F + ClCl -> FC(Cl)C(F)(F)F + Cl", "type": "chlorination of a saturated carbon", "delta_h_kj_per_mol": -109, "gibbs_energy_of_reaction_kj_per_mol": -106}
{"reaction": "FCC(F)(F)F + C -> CC(F)(F)F + CF", "type": "exchange of groups with methane", "delta_h_kj_per_mol": -6, "gibbs_energy_of_reaction_kj_per_mol": -8}
{"reaction": "FCCF + ClCl -> FCC(F)Cl + Cl", "type": "chlorination of a saturated carbon", "delta_h_kj_per_mol": -125, "gibbs_energy_of_reaction_kj_per_mol": -125}
{"reaction": "FCCF + C -> CCF + CF", "type": "exchange of groups with methane", "delta_h_kj_per_mol": 15, "gibbs_energy_of_reaction_kj_per_mol": 8}
{"reaction": "FCF + ClCl -> FC(F)Cl + Cl", "type": "chlorination of a saturated carbon", "delta_h_kj_per_mol": -125, "gibbs_energy_of_reaction_kj_per_mol": -124}
{"reaction": "FCOC(F)(F)F + ClCl -> FC(Cl)OC(F)(F)F + Cl", "type": "chlorination of a saturated carbon", "delta_h_kj_per_mol": -113, "gibbs_energy_of_reaction_kj_per_mol": -110}